Calculated positions (Å), relaxed positions (Å), forces (kcal/mol/Å, ±0.2) and work on the way back, half of force times distance (kcal/mol), a distorted molecule. Atoms in the order of the SMILES, hydrogens last

[N-]=[N+]=N/C=C\c1ccc(F)cc1

atom x y z x0 y0 z0 Fx Fy Fz work
N1 -3.638 -2.931 -1.977 -3.641 -2.939 -1.971 16.1 8.3 1.5 -0.1
N2 -2.752 -2.306 -1.622 -2.780 -2.307 -1.596 -52.6 -33.9 -15.8 0.5
N3 -1.938 -1.588 -1.090 -1.930 -1.570 -1.080 21.4 27.2 23.9 0.4
C4 -0.695 -1.538 -1.695 -0.676 -1.561 -1.725 5.5 -56.1 -75.4 1.8
C5 0.371 -0.873 -1.333 0.367 -0.831 -1.301 -0.3 63.3 73.5 2.5
C6 0.456 0.083 -0.150 0.488 0.074 -0.161 20.5 -16.3 -18.3 0.5
C7 -0.571 0.376 0.740 -0.549 0.357 0.740 -0.1 -26.6 -28.8 0.3
C8 -0.350 1.210 1.795 -0.353 1.231 1.800 -16.8 30.0 35.8 0.4
C9 0.863 1.823 1.993 0.887 1.824 1.959 34.3 -12.7 -30.1 0.9
F10 1.056 2.656 3.015 1.076 2.669 2.986 -2.7 2.6 3.2 -0.1
C11 1.946 1.566 1.099 1.937 1.575 1.096 -13.0 34.5 47.8 0.1
C12 1.709 0.700 0.089 1.726 0.700 0.041 17.6 -29.6 -61.7 1.6
H13 -0.544 -2.177 -2.643 -0.579 -2.185 -2.604 -14.0 20.2 35.0 0.8
H14 1.249 -0.924 -1.907 1.260 -0.933 -1.905 18.6 -6.1 -16.3 0.1
H15 -1.521 -0.103 0.584 -1.513 -0.107 0.612 -4.6 3.4 4.3 0.0
H16 -1.167 1.472 2.467 -1.145 1.456 2.498 5.2 -4.0 -1.8 0.1
H17 2.898 2.102 1.232 2.891 2.057 1.253 -12.5 -10.6 -1.4 0.3
H18 2.530 0.488 -0.663 2.538 0.492 -0.643 -22.6 6.3 24.7 0.2

Sum of the work: 10.6 kcal/mol. Energy above the relaxed shape: 10.8 kcal/mol